**Geometry (calculated, gas phase, Å, at the energy minimum)**

16
C4H8O2S2
S -1.81 -1.54 0.69
H -2.08 0.38 2.12
S 0.18 -1.58 1.11
C 0.63 0.00 -1.17
H -0.43 0.08 -1.38
C -2.28 0.17 1.07
H 1.18 0.08 -2.11
H 2.48 1.87 0.63
H 2.02 -1.44 -0.33
O 2.31 1.09 0.10
C 1.03 1.18 -0.32
H -3.36 0.22 0.89
C 0.95 -1.34 -0.52
H -1.77 0.88 0.44
O 0.32 2.11 -0.04
H 0.64 -2.15 -1.18

Structure: CSSCCC(=O)O